Distorted molecules, computed positions (Å), relaxed positions (Å), forces (eV/Å, ±0.009) and work on the way back, half of force times distance (eV). Atoms in the order of the SMILES, hydrogens last

# O=C=C(Cc1ccccc1)OC(F)(F)F

atom,x (Å),y (Å),z (Å),x0 (Å),y0 (Å),z0 (Å),Fx (eV/Å),Fy (eV/Å),Fz (eV/Å),work (eV)
O1,-2.236,1.395,-1.288,-2.050,1.169,-1.327,3.047,-7.778,5.568,1.054
C2,-1.809,0.335,-0.494,-1.800,0.353,-0.540,-5.170,12.905,-10.389,0.332
C3,-1.444,-0.459,0.357,-1.521,-0.589,0.350,-2.511,-6.616,4.068,0.512
C4,-0.171,-0.819,0.804,-0.174,-0.757,0.984,0.058,4.725,7.819,0.850
C5,0.806,0.247,0.503,0.796,0.243,0.412,-2.263,-3.669,-0.835,0.057
C6,1.304,-0.070,-0.695,1.445,-0.023,-0.794,5.687,4.466,-4.996,0.753
C7,2.186,0.838,-1.435,2.301,0.916,-1.356,1.528,3.347,5.089,0.419
C8,2.727,2.121,-0.667,2.513,2.135,-0.719,-6.730,-4.989,0.917,0.661
C9,1.906,2.341,0.495,1.868,2.408,0.482,0.406,-1.015,-0.584,-0.038
C10,0.920,1.405,1.090,1.011,1.466,1.042,1.892,5.928,3.488,0.183
O11,-2.615,-1.286,0.879,-2.599,-1.373,0.796,0.180,-1.876,-2.997,0.207
C12,-2.855,-2.593,-0.002,-2.813,-2.498,0.075,0.757,3.662,0.239,0.199
F13,-3.756,-3.322,0.634,-3.800,-3.157,0.648,0.118,1.315,-1.432,0.096
F14,-1.738,-3.231,0.016,-1.739,-3.287,0.034,0.929,-0.789,-0.356,0.018
F15,-3.095,-2.276,-1.394,-3.151,-2.233,-1.185,-0.286,-0.856,4.007,0.408
H16,-0.208,-0.819,2.039,-0.269,-0.623,2.063,-0.473,0.124,-2.423,-0.002
H17,0.170,-1.718,0.722,0.184,-1.773,0.809,1.749,-5.424,-1.696,0.088
H18,1.356,-0.954,-1.194,1.278,-0.971,-1.290,-1.110,-2.850,-0.665,0.099
H19,2.902,0.788,-2.209,2.802,0.699,-2.289,-0.321,-1.561,-1.600,0.150
H20,3.245,2.872,-1.159,3.178,2.866,-1.155,1.232,1.096,-0.541,-0.046
H21,2.085,3.267,0.964,2.032,3.351,0.983,-0.100,0.914,0.905,0.050
H22,0.411,1.719,2.207,0.509,1.679,1.977,1.379,-1.058,-3.584,0.501

Sum of the work: 6.552 eV. Energy above the relaxed shape: 7.301 eV

# CC#C[C@H](CO)Cc1ccco1

atom,x (Å),y (Å),z (Å),x0 (Å),y0 (Å),z0 (Å),Fx (eV/Å),Fy (eV/Å),Fz (eV/Å),work (eV)
C1,-2.974,3.438,-0.274,-3.036,3.374,-0.238,-3.789,-3.747,2.659,0.285
C2,-2.114,2.339,0.113,-2.117,2.271,0.029,6.274,-8.264,1.730,0.199
C3,-1.313,1.274,0.406,-1.385,1.338,0.261,-6.972,9.072,-2.548,0.726
C4,-0.324,0.260,0.623,-0.430,0.257,0.516,-7.989,-3.738,-4.249,0.656
C5,0.770,0.723,1.210,0.828,0.832,1.170,2.000,10.446,2.023,0.587
O6,1.635,1.828,0.289,1.453,1.806,0.356,-5.912,0.868,2.114,0.599
C7,-0.155,-0.506,-0.751,-0.099,-0.487,-0.792,2.542,0.718,-0.943,0.097
C8,0.780,-1.665,-0.637,0.756,-1.677,-0.565,-1.886,-0.598,2.020,0.099
C9,2.062,-1.900,-0.949,2.037,-1.985,-0.888,-17.811,-19.752,15.878,1.546
C10,2.267,-3.348,-0.390,2.290,-3.292,-0.357,2.704,4.410,-2.350,0.116
C11,1.217,-3.620,0.288,1.143,-3.674,0.252,-4.613,-3.658,2.634,0.222
O12,0.198,-2.713,0.198,0.194,-2.704,0.138,1.886,1.272,-1.535,0.048
H13,-3.631,3.220,-1.093,-3.607,3.186,-1.146,0.486,0.183,-1.105,0.032
H14,-2.449,4.279,-0.228,-2.493,4.308,-0.366,1.734,3.727,-0.500,0.050
H15,-3.785,3.466,0.540,-3.736,3.497,0.585,1.159,0.399,-0.668,0.020
H16,-0.860,-0.466,1.283,-0.874,-0.455,1.216,0.742,0.155,-0.052,-0.003
H17,0.563,1.167,2.211,0.567,1.247,2.147,0.446,-0.096,-0.874,0.025
H18,1.393,0.058,1.233,1.559,0.040,1.313,7.278,-6.993,0.905,0.703
H19,0.794,2.563,0.290,0.798,2.487,0.179,3.574,-2.620,-0.347,0.126
H20,-1.029,-0.776,-1.348,-1.031,-0.785,-1.274,-0.326,0.162,0.856,0.031
H21,0.438,0.168,-1.413,0.422,0.193,-1.464,-0.634,0.017,0.400,-0.005
H22,2.527,-1.437,-1.361,2.716,-1.351,-1.431,17.312,16.680,-15.061,2.880
H23,3.177,-3.861,-0.419,3.198,-3.864,-0.422,0.911,-0.764,-0.127,0.011
H24,0.888,-4.613,0.801,0.847,-4.560,0.782,0.884,2.119,-0.858,0.046

Sum of the work: 9.098 eV. Energy above the relaxed shape: 8.068 eV

# CC(C)[C@H](Cl)Cc1ccc(C(F)(F)F)cc1

atom,x (Å),y (Å),z (Å),x0 (Å),y0 (Å),z0 (Å),Fx (eV/Å),Fy (eV/Å),Fz (eV/Å),work (eV)
C1,-2.509,2.429,0.064,-2.468,2.443,0.088,0.578,1.621,1.124,0.037
C2,-1.963,1.057,0.163,-1.939,1.015,0.147,0.985,-2.509,-0.601,0.069
C3,-2.848,0.123,1.057,-2.845,0.136,0.999,-0.228,0.810,-3.294,0.100
C4,-1.654,0.470,-1.272,-1.692,0.461,-1.254,-1.464,-0.463,1.066,0.039
Cl5,-3.229,0.354,-2.150,-3.232,0.340,-2.183,-0.107,0.061,-0.315,0.005
C6,-1.031,-0.925,-1.341,-1.010,-0.906,-1.299,0.996,1.716,3.075,0.091
C7,0.332,-0.873,-0.663,0.358,-0.866,-0.673,0.973,0.802,-2.091,0.026
C8,1.408,-0.200,-1.345,1.405,-0.205,-1.318,-0.669,-0.677,1.903,0.028
C9,2.655,-0.102,-0.716,2.669,-0.141,-0.746,0.055,0.654,-2.899,0.031
C10,2.892,-0.720,0.460,2.897,-0.746,0.485,0.070,-1.349,2.395,0.048
C11,4.275,-0.745,1.072,4.275,-0.738,1.074,-0.707,0.118,-0.269,0.000
F12,4.245,-0.788,2.407,4.250,-0.788,2.411,-0.057,-0.162,0.048,0.000
F13,4.960,-1.803,0.645,4.993,-1.793,0.660,0.224,-0.457,0.052,0.002
F14,4.975,0.322,0.733,4.961,0.356,0.727,0.409,0.673,-0.174,0.009
C15,1.879,-1.439,1.116,1.868,-1.411,1.141,-0.623,0.992,-1.054,0.004
C16,0.593,-1.483,0.538,0.606,-1.466,0.560,1.356,0.130,0.601,0.017
H17,-3.506,2.476,-0.350,-3.463,2.466,-0.353,-0.174,-0.117,-0.149,-0.003
H18,-1.835,3.096,-0.523,-1.816,3.082,-0.509,-0.520,-0.408,0.385,0.001
H19,-2.550,2.822,1.114,-2.530,2.864,1.090,-0.077,0.006,-0.945,0.011
H20,-0.963,1.040,0.624,-0.947,1.043,0.612,-0.179,0.432,0.025,-0.001
H21,-3.829,0.031,0.562,-3.834,0.053,0.546,0.188,0.079,0.404,-0.003
H22,-2.453,-0.855,1.133,-2.446,-0.869,1.129,0.562,-0.926,0.262,0.008
H23,-2.941,0.579,1.982,-2.962,0.577,1.988,-0.295,0.688,1.894,0.008
H24,-1.073,1.176,-1.832,-1.093,1.181,-1.812,0.345,0.376,-0.213,-0.005
H25,-0.917,-1.207,-2.317,-0.929,-1.208,-2.343,0.151,-0.744,-2.511,0.032
H26,-1.624,-1.633,-0.810,-1.637,-1.641,-0.799,-0.711,-0.518,0.188,0.008
H27,1.260,0.262,-2.298,1.232,0.259,-2.280,-0.152,0.117,-0.385,-0.002
H28,3.474,0.354,-1.300,3.473,0.372,-1.254,-0.480,-0.096,0.660,0.015
H29,2.044,-1.847,2.085,2.050,-1.881,2.095,0.180,-0.413,0.422,0.010
H30,-0.181,-1.991,1.052,-0.193,-1.986,1.071,-0.628,-0.434,0.397,0.006

Sum of the work: 0.592 eV. Energy above the relaxed shape: 0.590 eV

# C=C(C)C=C=Cc1ccc(C#N)cc1

atom,x (Å),y (Å),z (Å),x0 (Å),y0 (Å),z0 (Å),Fx (eV/Å),Fy (eV/Å),Fz (eV/Å),work (eV)
C1,-1.496,-1.240,4.102,-1.493,-1.229,4.085,-1.321,3.698,-2.139,0.037
C2,-1.164,-0.366,3.104,-1.084,-0.445,3.079,4.217,-7.648,4.322,0.417
C3,-1.802,0.555,2.445,-1.928,0.657,2.516,-9.707,4.268,0.560,0.849
C4,0.075,-0.588,2.507,0.242,-0.656,2.488,5.478,-3.455,-0.840,0.583
C5,0.634,-0.003,1.477,0.732,0.065,1.506,0.440,1.818,-0.389,0.078
C6,1.256,0.706,0.549,1.211,0.777,0.513,-1.206,2.294,-1.426,0.134
C7,0.906,0.472,-0.949,1.020,0.461,-0.910,3.384,0.401,2.638,0.242
C8,0.235,-0.671,-1.308,0.258,-0.636,-1.325,0.257,1.718,-2.841,0.057
C9,0.030,-0.947,-2.611,0.092,-0.909,-2.671,2.544,1.697,-1.366,0.152
C10,0.724,-0.224,-3.587,0.689,-0.084,-3.629,0.324,3.070,0.857,0.191
C11,0.543,-0.389,-4.928,0.516,-0.365,-5.024,-1.418,-2.218,-8.553,0.403
N12,0.401,-0.559,-6.129,0.375,-0.593,-6.151,0.658,0.838,5.428,-0.083
C13,1.383,0.978,-3.348,1.451,1.012,-3.228,1.163,-0.819,6.240,0.400
C14,1.648,1.210,-1.863,1.611,1.277,-1.876,-2.633,-0.216,-3.999,0.067
H15,-2.359,-1.073,4.634,-2.465,-1.095,4.538,-2.285,0.446,0.825,0.077
H16,-0.986,-1.997,4.513,-0.862,-2.016,4.471,2.654,-2.394,0.720,0.172
H17,-1.937,0.539,1.449,-2.098,0.505,1.448,-0.308,-1.479,-3.690,0.052
H18,-1.487,1.493,2.476,-1.426,1.620,2.622,2.193,4.230,1.034,0.411
H19,-2.867,0.669,2.875,-2.890,0.705,3.020,1.157,-0.084,-0.715,-0.067
H20,0.809,-1.463,2.779,0.847,-1.459,2.897,-1.721,1.363,0.287,-0.013
H21,1.719,1.807,0.718,1.791,1.666,0.739,-0.733,-2.946,0.060,0.182
H22,-0.246,-1.274,-0.708,-0.204,-1.274,-0.583,-2.093,-2.593,3.779,0.192
H23,-0.467,-1.672,-3.112,-0.498,-1.757,-2.992,-1.993,-2.777,-0.123,0.142
H24,1.846,1.645,-4.018,1.912,1.647,-3.971,0.241,0.267,-1.078,-0.017
H25,2.099,2.128,-1.590,2.202,2.128,-1.564,0.705,0.520,0.410,0.042

Sum of the work: 4.700 eV. Energy above the relaxed shape: 4.614 eV

# CS[C@H]1[C@@H]2[C@H](Cl)[C@H]12

atom,x (Å),y (Å),z (Å),x0 (Å),y0 (Å),z0 (Å),Fx (eV/Å),Fy (eV/Å),Fz (eV/Å),work (eV)
C1,0.621,2.374,0.977,0.589,2.325,0.914,-1.936,-2.827,-4.389,0.238
S2,0.163,0.745,1.670,0.163,0.745,1.670,0.151,0.202,0.323,0.000
C3,-0.473,-0.069,0.222,-0.473,-0.069,0.222,0.039,0.255,-0.099,0.000
C4,0.488,-0.831,-0.639,0.488,-0.831,-0.639,-0.007,-0.011,-0.033,0.000
C5,-0.445,-1.826,-1.189,-0.445,-1.826,-1.189,-0.014,0.039,-0.007,0.000
Cl6,-1.789,-1.359,-2.274,-1.789,-1.359,-2.274,0.009,-0.005,0.010,0.000
C7,-0.485,-1.559,0.259,-0.485,-1.559,0.259,0.030,0.020,0.062,0.000
H8,1.345,2.192,0.142,1.345,2.192,0.142,-0.356,0.346,0.894,0.000
H9,0.988,2.956,1.703,0.988,2.956,1.703,1.310,2.077,2.611,0.000
H10,-0.294,2.798,0.492,-0.294,2.798,0.492,0.756,-0.071,0.632,0.000
H11,-1.304,0.439,-0.257,-1.304,0.439,-0.257,0.004,-0.012,-0.008,0.000
H12,1.563,-0.816,-0.622,1.563,-0.816,-0.622,0.015,-0.001,-0.001,0.000
H13,-0.042,-2.774,-1.511,-0.042,-2.774,-1.511,0.001,-0.011,0.002,0.000
H14,-0.304,-2.222,1.086,-0.304,-2.222,1.086,-0.002,-0.002,0.005,0.000

Sum of the work: 0.238 eV. Energy above the relaxed shape: 0.224 eV